Heats of reaction, computed (gas phase, 298.15 K, ±0.6 kcal/mol):

| reaction | type | heat of reaction (kcal/mol) |
| --- | --- | --- |
| O=C(NCF)NCCl + ClCl ⇌ O=C(NCF)NC(Cl)Cl + Cl | chlorination of a saturated carbon | -25.2 |